**Enthalpies of isomers (calculated, isolated molecules, 298.15 K, machine-learned potential, ±1.1 kJ/mol)**

**C11H19ClN2O3**

{"isomer": "CCO[C@@H]1C[C@](Cl)(/C=N/O)CC[C@@H]1NC(C)=O", "enthalpy_above_the_lowest_of_these_kj_per_mol": 0.0}
{"isomer": "CCO[C@@H]1C[C@](Cl)(/C=N/O)CC[C@H]1NC(C)=O", "enthalpy_above_the_lowest_of_these_kj_per_mol": 1.9}
{"isomer": "CCO[C@@H]1C[C@@](Cl)(/C=N/O)CC[C@H]1NC(C)=O", "enthalpy_above_the_lowest_of_these_kj_per_mol": 5.8}
{"isomer": "CCO[C@@H]1C[C@@](Cl)(/C=N\\O)CC[C@H]1NC(C)=O", "enthalpy_above_the_lowest_of_these_kj_per_mol": 25.1}

**C12H12N4O**

{"isomer": "C[C@@H](c1cccnc1)c1cnncc1/C=N/O", "enthalpy_above_the_lowest_of_these_kj_per_mol": 0.0}
{"isomer": "C[C@@H](c1cccnc1)c1cnncc1/C=N\\O", "enthalpy_above_the_lowest_of_these_kj_per_mol": 9.2}

**C14H19NO**

{"isomer": "C=C[C@@H](O/C=C/C(C)C)c1ccc(N)cc1", "enthalpy_above_the_lowest_of_these_kj_per_mol": 0.0}
{"isomer": "C=C[C@@H](O/C=C\\C(C)C)c1ccc(N)cc1", "enthalpy_above_the_lowest_of_these_kj_per_mol": 2.2}

**C6H10BClO3**

{"isomer": "C=CO[C@@H](/C=C/B(O)O)CCl", "enthalpy_above_the_lowest_of_these_kj_per_mol": 0.0}
{"isomer": "C=CO[C@@H](/C=C\\B(O)O)CCl", "enthalpy_above_the_lowest_of_these_kj_per_mol": 2.4}